# Bonds broken and formed (computed, gas phase, 298.15 K, bond dissociation enthalpies in kJ/mol, ±3 kJ/mol)

CCc1cc(S(C)(=O)=O)cc(NC(C)=O)n1 + [H][H] (hydrogen) -> C (methane) + CC(=O)Nc1cc(S(C)(=O)=O)cc(C)n1
Broken: C-C in CCc1cc(S(C)(=O)=O)cc(NC(C)=O)n1 331.2, H-H in [H][H] (hydrogen) 435.4
Formed: C-H in C (methane) 438.0, C-H in CC(=O)Nc1cc(S(C)(=O)=O)cc(C)n1 381.2
ΔH = 766.6 - 819.2 = -52.6 kJ/mol